# Conformers of COC(=O)CCc1cccc(C(C)C)c1 (calculated, gas phase, atoms numbered as in the SMILES, hydrogens last, machine-learned potential, ±0.4 kJ/mol)

conformer: shape | relative energy (kJ/mol)
- 1: C1-O2-C3-O4 -1°; O2-C3-C5-C6 -127°; C3-C5-C6-C7 64°; C5-C6-C7-C8 86°; C10-C11-C12-C13 -118° | 0.00
- 2: C1-O2-C3-O4 0°; O2-C3-C5-C6 140°; C3-C5-C6-C7 -67°; C5-C6-C7-C8 -84°; C10-C11-C12-C13 -57° | 1.95
- 3: C1-O2-C3-O4 0°; O2-C3-C5-C6 152°; C3-C5-C6-C7 -70°; C5-C6-C7-C8 -85°; C10-C11-C12-C13 50° | 2.56
- 4: C1-O2-C3-O4 1°; O2-C3-C5-C6 -152°; C3-C5-C6-C7 70°; C5-C6-C7-C8 -98°; C10-C11-C12-C13 -124° | 2.56
- 5: C1-O2-C3-O4 0°; O2-C3-C5-C6 -179°; C3-C5-C6-C7 -180°; C5-C6-C7-C8 -90°; C10-C11-C12-C13 -62° | 4.31